**Vibrations of CO[C@@]1(S(C)(=O)=O)C[C@H]2CCOCC[C@H]2N1, C10H19NO4S (computed, isolated molecules, harmonic)**

Vibrational wavenumbers, cm⁻¹: 27, 51, 65, 93, 142, 146, 169, 183, 196, 217, 255, 270, 296, 302, 324, 348, 372, 380, 392, 458, 465, 515, 536, 545, 563, 596, 679, 695, 726, 786, 834, 852, 879, 915, 926, 958, 967, 972, 996, 1011, 1017, 1046, 1077, 1099, 1109, 1116, 1138, 1167, 1179, 1183, 1187, 1222, 1237, 1242, 1256, 1271, 1306, 1312, 1323, 1344, 1346, 1357, 1376, 1379, 1387, 1390, 1407, 1420, 1434, 1454, 1460, 1463, 1471, 1477, 1481, 1488, 1495, 1501, 1510, 1516, 2982, 3007, 3013, 3024, 3030, 3035, 3066, 3069, 3075, 3080, 3085, 3095, 3101, 3114, 3122, 3156, 3167, 3197, 3512
Zero-point energy: 188.2 kcal/mol
Entropy at 298.15 K (vibrations below 60 cm^-1 counted as 60): 526.0 J/(mol K)
Rotational constants (GHz): 0.925, 0.334, 0.316